Computed positions (Å), molecules relaxed and distorted. Atoms in the order of the SMILES, hydrogens last

CN(C)c1cc(C2CC2)on1:

3.81 eV higher:
atom  x (Å)  y (Å)  z (Å)
C1    0.53   0.30   -3.30
N2    0.52   -0.67  -2.18
C3    0.26   -2.00  -2.50
C4    0.26   -0.04  -1.02
C5    0.21   -0.82  0.12
C6    0.00   0.19   1.17
C7    -0.31  0.33   2.60
C8    -1.30  1.21   3.18
C9    0.13   1.46   3.33
O10   -0.17  1.38   0.53
N11   0.00   1.21   -0.96
H12   -0.50  0.31   -3.66
H13   0.86   1.50   -3.20
H14   0.99   -0.25  -4.32
H15   0.76   -2.23  -3.42
H16   -0.66  -2.10  -2.63
H17   0.72   -2.62  -1.65
H18   0.31   -1.73  0.46
H19   -0.24  -0.81  2.86
H20   -1.86  1.69   2.41
H21   -1.95  0.66   4.00
H22   0.58   2.33   2.89
H23   0.46   1.31   4.35

Relaxed:
atom  x (Å)  y (Å)  z (Å)
C1    0.49   0.28   -3.35
N2    0.70   -0.60  -2.21
C3    0.33   -1.98  -2.45
C4    0.33   -0.08  -0.99
C5    0.27   -0.77  0.26
C6    -0.07  0.20   1.14
C7    -0.29  0.19   2.59
C8    -1.34  1.09   3.19
C9    0.11   1.39   3.41
O10   -0.21  1.38   0.51
N11   0.03   1.19   -0.86
H12   -0.58  0.43   -3.55
H13   0.94   1.25   -3.15
H14   0.96   -0.17  -4.22
H15   0.84   -2.32  -3.35
H16   -0.75  -2.11  -2.59
H17   0.66   -2.61  -1.63
H18   0.46   -1.80  0.47
H19   -0.16  -0.79  3.04
H20   -1.87  1.73   2.50
H21   -1.92  0.70   4.00
H22   0.54   2.22   2.88
H23   0.52   1.19   4.39

C=CCC[C@H](C#N)N=O:

0.21 eV higher:
atom  x (Å)  y (Å)  z (Å)
C1    -0.77  -0.51  2.30
C2    -0.27  0.55   1.60
C3    0.92   0.45   0.70
C4    0.59   0.71   -0.79
C5    -0.42  -0.25  -1.27
C6    0.07   -1.68  -1.20
N7    0.51   -2.73  -1.16
N8    -0.89  -0.04  -2.71
O9    -0.43  1.00   -3.17
H10   -0.28  -1.49  2.24
H11   -1.60  -0.34  2.92
H12   -0.76  1.51   1.67
H13   1.66   1.18   1.00
H14   1.40   -0.49  0.80
H15   1.49   0.69   -1.36
H16   0.15   1.71   -0.85
H17   -1.38  -0.24  -0.73

Relaxed:
atom  x (Å)  y (Å)  z (Å)
C1    -0.77  -0.48  2.30
C2    -0.26  0.55   1.61
C3    0.94   0.45   0.71
C4    0.58   0.72   -0.75
C5    -0.42  -0.28  -1.29
C6    0.07   -1.66  -1.22
N7    0.50   -2.73  -1.15
N8    -0.85  -0.05  -2.74
O9    -0.46  0.98   -3.19
H10   -0.31  -1.46  2.25
H11   -1.64  -0.36  2.92
H12   -0.74  1.52   1.68
H13   1.69   1.18   1.02
H14   1.39   -0.54  0.81
H15   1.48   0.70   -1.37
H16   0.15   1.72   -0.85
H17   -1.36  -0.24  -0.73

OC(O)(Cc1ccc(F)cc1)C(F)(F)F:

7.92 eV higher:
atom  x (Å)  y (Å)  z (Å)
O1    -0.40  0.41   -2.16
C2    0.95   -0.23  -1.57
O3    1.59   0.90   -1.08
C4    0.71   -1.03  -0.20
C5    -0.23  -0.29  0.89
C6    0.38   0.66   1.50
C7    -0.19  1.47   2.51
C8    -1.71  1.08   2.58
F9    -2.54  1.72   3.52
C10   -2.17  -0.05  1.74
C11   -1.42  -0.56  0.73
C12   1.56   -1.09  -2.61
F13   0.75   -2.02  -3.11
F14   1.86   -0.23  -3.67
F15   2.69   -1.30  -2.23
H16   -0.69  0.73   -1.38
H17   1.75   1.57   -1.88
H18   1.66   -1.21  -0.04
H19   0.45   -1.99  -0.46
H20   1.57   1.03   1.49
H21   -0.02  2.02   3.27
H22   -3.51  -0.18  1.74
H23   -1.93  -1.44  0.18

Relaxed:
atom  x (Å)  y (Å)  z (Å)
O1    -0.34  0.31   -2.06
C2    0.86   -0.13  -1.52
O3    1.70   0.94   -1.18
C4    0.69   -0.99  -0.27
C5    -0.17  -0.30  0.76
C6    0.37   0.67   1.61
C7    -0.43  1.33   2.53
C8    -1.78  1.01   2.59
F9    -2.55  1.65   3.48
C10   -2.35  0.06   1.76
C11   -1.53  -0.59  0.84
C12   1.53   -0.94  -2.64
F13   0.76   -1.94  -3.06
F14   1.78   -0.15  -3.69
F15   2.68   -1.45  -2.23
H16   -0.88  0.64   -1.33
H17   1.72   1.54   -1.93
H18   1.68   -1.21  0.13
H19   0.23   -1.93  -0.57
H20   1.42   0.91   1.54
H21   -0.03  2.08   3.20
H22   -3.40  -0.15  1.84
H23   -1.96  -1.34  0.20

C[S@](=O)[C@H]1C(=O)N[C@@H]1CCO:

Relaxed:
atom  x (Å)  y (Å)  z (Å)
C1    -2.00  1.80   -0.54
S2    -0.46  2.03   0.34
O3    0.61   2.15   -0.68
C4    -0.28  0.36   1.01
C5    -1.55  -0.41  1.43
O6    -2.45  -0.21  2.20
N7    -1.27  -1.40  0.54
C8    -0.08  -0.76  -0.04
C9    1.23   -1.51  0.03
C10   2.39   -0.61  -0.37
O11   2.21   -0.03  -1.64
H12   -2.80  1.64   0.18
H13   -1.92  0.96   -1.23
H14   -2.17  2.72   -1.09
H15   0.49   0.41   1.77
H16   -1.80  -2.21  0.27
H17   -0.25  -0.41  -1.06
H18   1.38   -1.90  1.04
H19   1.18   -2.37  -0.65
H20   2.53   0.16   0.39
H21   3.31   -1.20  -0.40
H22   1.71   0.79   -1.50

0.32 eV higher:
atom  x (Å)  y (Å)  z (Å)
C1    -2.00  1.80   -0.54
S2    -0.46  2.03   0.34
O3    0.61   2.15   -0.68
C4    -0.28  0.36   1.01
C5    -1.55  -0.41  1.43
O6    -2.45  -0.21  2.20
N7    -1.27  -1.40  0.54
C8    -0.06  -0.79  0.06
C9    1.23   -1.51  0.03
C10   2.39   -0.61  -0.37
O11   2.21   -0.03  -1.64
H12   -2.80  1.64   0.18
H13   -1.92  0.96   -1.23
H14   -2.17  2.72   -1.09
H15   0.49   0.41   1.77
H16   -1.80  -2.21  0.27
H17   -0.25  -0.41  -1.06
H18   1.38   -1.90  1.04
H19   1.18   -2.37  -0.65
H20   2.53   0.16   0.39
H21   3.31   -1.20  -0.40
H22   1.71   0.79   -1.50

FC[C@H](Br)c1ccc(Cl)cc1:

3.11 eV higher:
atom  x (Å)  y (Å)  z (Å)
F1    1.65   2.17   -0.75
C2    1.86   1.02   -1.41
C3    1.66   -0.16  -0.65
Br4   2.01   -1.69  -1.73
C5    0.44   -0.38  -0.05
C6    0.14   -0.11  1.53
C7    -1.00  -0.27  2.12
C8    -2.14  -0.37  1.30
Cl9   -3.74  -0.51  2.07
C10   -2.10  -0.42  -0.20
C11   -0.82  -0.45  -0.72
H12   2.69   0.96   -1.90
H13   1.06   1.03   -2.28
H14   2.32   -0.14  0.19
H15   1.06   -0.10  2.02
H16   -1.16  -0.27  3.12
H17   -3.11  -0.32  -0.69
H18   -0.78  -0.40  -1.83

Relaxed:
atom  x (Å)  y (Å)  z (Å)
F1    1.68   2.19   -0.72
C2    1.82   1.06   -1.49
C3    1.64   -0.15  -0.60
Br4   2.00   -1.71  -1.73
C5    0.29   -0.25  0.04
C6    0.18   -0.22  1.43
C7    -1.06  -0.26  2.05
C8    -2.20  -0.34  1.27
Cl9   -3.75  -0.39  2.03
C10   -2.12  -0.38  -0.12
C11   -0.87  -0.33  -0.73
H12   2.81   1.07   -1.94
H13   1.06   1.08   -2.28
H14   2.42   -0.17  0.16
H15   1.08   -0.15  2.03
H16   -1.14  -0.23  3.13
H17   -3.02  -0.44  -0.71
H18   -0.81  -0.38  -1.81

COC[C@H]1CC[C@H]1CC#N:

Relaxed:
atom  x (Å)  y (Å)  z (Å)
C1    -1.76  -0.55  2.32
O2    -0.60  0.02   1.75
C3    0.03   -0.88  0.86
C4    1.21   -0.19  0.22
C5    1.76   -1.00  -0.98
C6    0.96   -0.09  -1.93
C7    0.86   0.94   -0.79
C8    -0.38  1.81   -0.63
C9    -1.64  1.08   -0.79
N10   -2.62  0.49   -0.95
H11   -1.52  -1.45  2.88
H12   -2.49  -0.79  1.54
H13   -2.19  0.19   2.99
H14   -0.69  -1.22  0.10
H15   0.38   -1.77  1.40
H16   1.92   0.09   1.00
H17   2.84   -0.86  -1.09
H18   1.54   -2.06  -0.99
H19   1.43   0.23   -2.86
H20   -0.02  -0.51  -2.16
H21   1.72   1.62   -0.84
H22   -0.37  2.60   -1.39
H23   -0.39  2.29   0.35

8.11 eV higher:
atom  x (Å)  y (Å)  z (Å)
C1    -1.67  -0.59  2.47
O2    -0.67  -0.11  1.81
C3    0.02   -0.96  0.87
C4    1.17   -0.29  0.29
C5    1.83   -1.00  -0.90
C6    0.90   -0.16  -1.99
C7    1.07   0.91   -0.71
C8    -0.43  1.82   -0.52
C9    -1.44  0.90   -0.75
N10   -2.74  0.57   -0.98
H11   -1.39  -1.43  2.83
H12   -2.50  -0.67  1.55
H13   -2.22  0.21   2.91
H14   -0.67  -1.25  -0.01
H15   0.24   -1.84  1.41
H16   1.79   0.23   0.98
H17   2.76   -1.04  -1.15
H18   1.29   -2.06  -1.20
H19   1.41   0.29   -2.85
H20   -0.20  -0.39  -2.13
H21   1.67   1.60   -0.79
H22   -0.55  2.55   -1.38
H23   -0.40  2.29   0.25